## Deprotonation enthalpy by substituent, calculated (gas phase, 298.15 K, ±0.02 eV)

substituent	molecule	product	deprotonation enthalpy (eV)
acetamido	C#CC1CCN(NC(C)=O)C(=O)C1	C#CC1[CH-]C(=O)N(NC(C)=O)CC1	15.594
fluoro	C#CC1CCN(F)C(=O)C1	C#CC1[CH-]C(=O)N(F)CC1	15.642
methylthio	C#CC1CCN(SC)C(=O)C1	C#CC1[CH-]C(=O)N(SC)CC1	15.825
cyclopropyl	C#CC1CCN(C2CC2)C(=O)C1	C#CC1[CH-]C(=O)N(C2CC2)CC1	16.052
isopropyl	C#CC1CCN(C(C)C)C(=O)C1	C#CC1[CH-]C(=O)N(C(C)C)CC1	16.091